Bond lengths and angles, computed (gas phase, atoms numbered as in the SMILES, hydrogens last)

CC(C)(C)[C@H](F)CCC#N:

| bond | length (Å) |
| --- | --- |
| C1-C2 | 1.527 |
| C2-C3 | 1.528 |
| C2-C4 | 1.529 |
| C2-C5 | 1.529 |
| C5-F6 | 1.403 |
| C5-C7 | 1.514 |
| C7-C8 | 1.531 |
| C8-C9 | 1.464 |
| C9#N10 | 1.156 |

| angle | value (degrees) |
| --- | --- |
| C1-C2-C3 | 110.2 |
| C1-C2-C4 | 109.5 |
| C1-C2-C5 | 111.3 |
| C3-C2-C4 | 108.9 |
| C3-C2-C5 | 109.0 |
| C4-C2-C5 | 107.9 |
| C2-C5-F6 | 108.9 |
| C2-C5-C7 | 116.4 |
| F6-C5-C7 | 106.6 |
| C5-C7-C8 | 111.8 |
| C7-C8-C9 | 111.6 |
| C8-C9-N10 | 178.0 |

CS(=O)(=O)[C@H](CO)CCCl:

| bond | length (Å) |
| --- | --- |
| C1-S2 | 1.766 |
| S2=O3 | 1.434 |
| S2=O4 | 1.442 |
| S2-C5 | 1.788 |
| C5-C6 | 1.531 |
| C6-O7 | 1.405 |
| C5-C8 | 1.531 |
| C8-C9 | 1.515 |
| C9-Cl10 | 1.794 |

| angle | value (degrees) |
| --- | --- |
| C1-S2-O3 | 107.7 |
| C1-S2-O4 | 107.7 |
| C1-S2-C5 | 104.6 |
| O3-S2-O4 | 119.0 |
| O3-S2-C5 | 109.2 |
| O4-S2-C5 | 107.8 |
| S2-C5-C6 | 110.3 |
| S2-C5-C8 | 109.4 |
| C6-C5-C8 | 111.9 |
| C5-C6-O7 | 113.1 |
| C5-C8-C9 | 114.2 |
| C8-C9-Cl10 | 111.0 |